Tautomers, computed (isolated molecules, 298.15 K, ±0.02 eV)

tautomer A                        tautomer B                      ΔH (A to B) (eV)  ΔG (A to B) (eV)  B at equilibrium (%)
CSC1CC(N(C)C)=C(O)O1              CSC1CC(N(C)C)C(=O)O1            -0.952            -0.930            >99
CS(=O)(=O)CNC(O)=CC=O             CS(=O)(=O)CNC(=O)CC=O           -0.144            -0.189            >99
CS(=O)(=O)CN=C(O)C=CO             CS(=O)(=O)CNC(=O)CC=O           -0.349            -0.420            >99
CS(=O)(=O)CN=C(O)CC=O             CS(=O)(=O)CNC(=O)CC=O           -0.540            -0.558            >99
CS(=O)(=O)CNC(=O)C=CO             CS(=O)(=O)CNC(=O)CC=O           -0.017            -0.052            88
COC(O)=C1CC(CO)OC1=O              COC(=O)C1CC(CO)OC1=O            -0.451            -0.480            >99
COC(=O)C1=C(O)OC(CO)C1            COC(=O)C1CC(CO)OC1=O            -0.394            -0.420            >99
C=C(O)Nc1cc(N(C)C)c(NC(=C)O)o1    CC(=O)Nc1cc(N(C)C)c(NC(C)=O)o1  -2.090            -2.109            >99
C=C(O)N=C1CC(N(C)C)=C(NC(=C)O)O1  CC(=O)Nc1cc(N(C)C)c(NC(C)=O)o1  -2.071            -2.129            >99
C=C(O)N=C1CC(N(C)C)=C(NC(C)=O)O1  CC(=O)Nc1cc(N(C)C)c(NC(C)=O)o1  -1.223            -1.258            >99
C=C(O)N=C1CC(N(C)C)=C(N=C(C)O)O1  CC(=O)Nc1cc(N(C)C)c(NC(C)=O)o1  -1.427            -1.479            >99
COC(S)=Cc1ccc(C#N)cc1             COC(=S)Cc1ccc(C#N)cc1           -0.551            -0.544            >99
C=C(O)C1C=C(O)N(c2ccccc2)C1       CC(=O)C1CC(=O)N(c2ccccc2)C1     -1.663            -1.676            >99
C=C(O)C1CC(=O)N(c2ccccc2)C1       CC(=O)C1CC(=O)N(c2ccccc2)C1     -0.464            -0.497            >99
CC(=O)C1C=C(O)N(c2ccccc2)C1       CC(=O)C1CC(=O)N(c2ccccc2)C1     -1.198            -1.188            >99
CC(O)=C1CC(=O)N(c2ccccc2)C1       CC(=O)C1CC(=O)N(c2ccccc2)C1     -0.402            -0.407            >99
COc1cccc(C=CC=CO)c1               COc1cccc(C=CCC=O)c1             -0.150            -0.161            >99
COC(O)=C(O)OCCN                   COC(O)C(=O)OCCN                 -1.185            -1.200            >99
COC(=O)C(O)OCCN                   COC(O)C(=O)OCCN                 0.046             0.053             11